Calculated conformers of C=C/C=C(/C(=O)C=O)C1CCC1 (gas phase, atoms numbered as in the SMILES, hydrogens last, ±0.004 eV)

conformer	shape	ΔE (eV)
1	C1-C2-C3-C4 180°; C3-C4-C5-O6 -159°; C4-C5-C7-O8 22°; C3-C4-C9-C10 -31°	0.000
2	C1-C2-C3-C4 180°; C3-C4-C5-O6 -167°; C4-C5-C7-O8 26°; C3-C4-C9-C10 -134°	0.002
3	C1-C2-C3-C4 -180°; C3-C4-C5-O6 169°; C4-C5-C7-O8 -29°; C3-C4-C9-C10 -55°	0.048
4	C1-C2-C3-C4 179°; C3-C4-C5-O6 -29°; C4-C5-C7-O8 -21°; C3-C4-C9-C10 38°	0.055
5	C1-C2-C3-C4 -180°; C3-C4-C5-O6 29°; C4-C5-C7-O8 20°; C3-C4-C9-C10 -50°	0.125